# Conformers, calculated (isolated molecules, atoms numbered as in the SMILES, hydrogens last, machine-learned potential, ±0.004 eV)

## C1CC[C@@H]2OCN[C@]23NCSC[C@H]3C1

| conformer | shape | energy above the lowest (eV) |
| --- | --- | --- |
| 1 | N7 on C8 axial; C4 on C8 equatorial; C14 on C13 equatorial | 0.000 |
| 2 | N7 on C8 axial; C4 on C8 equatorial; C14 on C13 equatorial | 0.117 |
| 3 | differs in other angles | 0.172 |
| 4 | differs in other angles | 0.304 |

## OCc1ccc2ccccc2n1

| conformer | shape | energy above the lowest (eV) |
| --- | --- | --- |
| 1 | H13-O1-C2-C3 1°; O1-C2-C3-C4 179°; hydrogen bond O1-H···N12 1.98 Å | 0.000 |
| 2 | H13-O1-C2-C3 179°; O1-C2-C3-C4 1° | 0.132 |

## C=C(CO/C=C/[Si](C)(C)C)CC(C)=O

| conformer | shape | energy above the lowest (eV) |
| --- | --- | --- |
| 1 | C1-C2-C3-O4 136°; C2-C3-O4-C5 176°; C3-O4-C5-C6 1°; C5-C6-Si7-C8 120°; C1-C2-C11-C12 123° | 0.000 |
| 2 | C1-C2-C3-O4 120°; C2-C3-O4-C5 102°; C3-O4-C5-C6 -2°; C5-C6-Si7-C8 -1°; C1-C2-C11-C12 111° | 0.016 |
| 3 | C1-C2-C3-O4 -139°; C2-C3-O4-C5 75°; C3-O4-C5-C6 -1°; C5-C6-Si7-C8 -1°; C1-C2-C11-C12 93° | 0.046 |
| 4 | C1-C2-C3-O4 134°; C2-C3-O4-C5 -68°; C3-O4-C5-C6 168°; C5-C6-Si7-C8 120°; C1-C2-C11-C12 119° | 0.048 |
| 5 | C1-C2-C3-O4 16°; C2-C3-O4-C5 79°; C3-O4-C5-C6 -4°; C5-C6-Si7-C8 3°; C1-C2-C11-C12 117° | 0.065 |

## O=S(=O)(N[C@@H]1CC[C@@H](S)[C@@H]1S)c1ccno1

| conformer | shape | energy above the lowest (eV) |
| --- | --- | --- |
| 1 | O1-S2-N4-C5 -172°; S2-N4-C5-C6 -141°; C7-C8-S9-H24 179°; C8-C10-S11-H26 -48°; O1-S2-C12-C13 -132° | 0.000 |
| 2 | O1-S2-N4-C5 43°; S2-N4-C5-C6 -87°; C7-C8-S9-H24 58°; C8-C10-S11-H26 41°; O1-S2-C12-C13 136° | 0.041 |
| 3 | O1-S2-N4-C5 176°; S2-N4-C5-C6 -137°; C7-C8-S9-H24 46°; C8-C10-S11-H26 -51°; O1-S2-C12-C13 3° | 0.054 |
| 4 | O1-S2-N4-C5 179°; S2-N4-C5-C6 -89°; C7-C8-S9-H24 41°; C8-C10-S11-H26 165°; O1-S2-C12-C13 124° | 0.065 |
| 5 | O1-S2-N4-C5 177°; S2-N4-C5-C6 -89°; C7-C8-S9-H24 -159°; C8-C10-S11-H26 55°; O1-S2-C12-C13 2° | 0.075 |

## O=S(=O)(N[C@@H]1CC[C@@H](S)[C@H]1S)c1ccno1

| conformer | shape | energy above the lowest (eV) |
| --- | --- | --- |
| 1 | O1-S2-N4-C5 141°; S2-N4-C5-C6 55°; C7-C8-S9-H24 -177°; C8-C10-S11-H26 65°; O1-S2-C12-C13 0° | 0.000 |
| 2 | O1-S2-N4-C5 173°; S2-N4-C5-C6 -109°; C7-C8-S9-H24 159°; C8-C10-S11-H26 131°; O1-S2-C12-C13 132° | 0.008 |
| 3 | O1-S2-N4-C5 179°; S2-N4-C5-C6 -78°; C7-C8-S9-H24 -43°; C8-C10-S11-H26 70°; O1-S2-C12-C13 4° | 0.029 |
| 4 | O1-S2-N4-C5 -176°; S2-N4-C5-C6 -71°; C7-C8-S9-H24 -41°; C8-C10-S11-H26 67°; O1-S2-C12-C13 4° | 0.030 |
| 5 | O1-S2-N4-C5 -58°; S2-N4-C5-C6 -173°; C7-C8-S9-H24 179°; C8-C10-S11-H26 -146°; O1-S2-C12-C13 -2° | 0.033 |

## O=S(=O)(N[C@@H]1CC[C@H](S)[C@@H]1S)c1ccno1

| conformer | shape | energy above the lowest (eV) |
| --- | --- | --- |
| 1 | O1-S2-N4-C5 49°; S2-N4-C5-C6 -149°; C7-C8-S9-H24 -68°; C8-C10-S11-H26 144°; O1-S2-C12-C13 5° | 0.000 |
| 2 | O1-S2-N4-C5 -47°; S2-N4-C5-C6 -96°; C7-C8-S9-H24 -167°; C8-C10-S11-H26 -95°; O1-S2-C12-C13 -3° | 0.001 |
| 3 | O1-S2-N4-C5 172°; S2-N4-C5-C6 -158°; C7-C8-S9-H24 170°; C8-C10-S11-H26 44°; O1-S2-C12-C13 12° | 0.028 |
| 4 | O1-S2-N4-C5 174°; S2-N4-C5-C6 -122°; C7-C8-S9-H24 175°; C8-C10-S11-H26 -63°; O1-S2-C12-C13 9° | 0.056 |
| 5 | O1-S2-N4-C5 -43°; S2-N4-C5-C6 -79°; C7-C8-S9-H24 -59°; C8-C10-S11-H26 95°; O1-S2-C12-C13 -13° | 0.058 |